Bond strengths of CSCN(C)C=O (computed, isolated molecules, 298.15 K, from a machine-learned potential, ±0.4 kcal/mol)

bond	radicals formed	bond dissociation enthalpy (kcal/mol)
C-S	[CH3] + CN(C=O)C[S]	75.3
C-S	C[S] + [CH2]N(C)C=O	67.4
C-N	[CH2]SC + C[N]C=O	87.2
C-N	CSC[N]C=O + [CH3]	92.6
C-N	C[N]CSC + [CH]=O	94.6
C-H	[CH2]SCN(C)C=O + [H]	94.5
C-H	CS[CH]N(C)C=O + [H]	92.1
C-H	[CH2]N(C=O)CSC + [H]	94.6
C-H	CSCN(C)[C]=O + [H]	94.4